Conformers of C=C[C@@H](S/C=C/C(F)F)B(O)O, calculated (gas phase, atoms numbered as in the SMILES, hydrogens last, ±0.1 kcal/mol):

conformer  shape                                                                                        relative energy (kcal/mol)
1          C1-C2-C3-S4 115°; C2-C3-S4-C5 -67°; C3-S4-C5-C6 -162°; C5-C6-C7-F8 -124°; C2-C3-B10-O11 18°  0.00
2          C1-C2-C3-S4 128°; C2-C3-S4-C5 -59°; C3-S4-C5-C6 -170°; C5-C6-C7-F8 -123°; C2-C3-B10-O11 32°  0.31
3          C1-C2-C3-S4 128°; C2-C3-S4-C5 -68°; C3-S4-C5-C6 -167°; C5-C6-C7-F8 -124°; C2-C3-B10-O11 26°  0.85